Calculated isomers (isolated molecules, 298.15 K)

C13H16N6O3 (±0.3 kcal/mol)

isomer,enthalpy above the lowest of these (kcal/mol)
NN[C@]1(N(/C=N/O)c2cccc3nnc(O)cc23)CCCO1,0.0
NN[C@]1(N(/C=N\O)c2cccc3nnc(O)cc23)CCCO1,2.1

C8H7ClF3NO2 (±0.2 kcal/mol)

isomer,enthalpy above the lowest of these (kcal/mol)
OC#CN1CO[C@H](C(F)(F)F)[C@]2(Cl)C[C@H]12,0.0
OC#CN1CO[C@H](C(F)(F)F)[C@@]2(Cl)C[C@@H]12,3.6

C9H9N (±0.5 kcal/mol)

isomer,enthalpy above the lowest of these (kcal/mol)
Cc1cccc2cc[nH]c12,0.0
CCc1cccc(C#N)c1,7.9
Cc1ccc2c[nH]cc2c1,9.6
C=C/C=N/c1ccccc1,29.1
C=Cc1cccc(C=C)n1,30.0
C=Cc1ccc(C=C)nc1,31.7
[C-]#[N+]Cc1ccc(C)cc1,32.3
C=C=Cc1ccc(N)cc1,38.8
N#CC[C@H]1[C@H]2C=CC=C[C@H]21,45.3
C#Cc1ccc(CC)cn1,47.5
C=C[C@@H]1C=C[C@H](C#N)C=C1,48.8
C#CCC1=C[C@H](CC#N)C1,84.9

C8H6F3NO2 (±0.2 kcal/mol)

isomer,enthalpy above the lowest of these (kcal/mol)
O/N=C/c1ccc(OC(F)(F)F)cc1,0.0
O/N=C\c1ccc(OC(F)(F)F)cc1,2.3

C4H4BrF3O2 (±0.5 kcal/mol)

isomer,enthalpy above the lowest of these (kcal/mol)
O=C(CC(F)(F)F)OCBr,0.0
O=CC[C@H](Br)OC(F)(F)F,13.2
O/C(=C\OC(F)(F)F)CBr,18.2
O[C@H](Br)/C=C/OC(F)(F)F,20.4

C6H7F2NO2S (±0.2 kcal/mol)

isomer,enthalpy above the lowest of these (kcal/mol)
CS[C@H]1C(=O)NC(=O)[C@@H]1C(F)F,0.0
CS[C@H]1C(=O)NC(=O)[C@H]1C(F)F,4.0